**Calculated interaction energies of O=C(O)/C=C/[SiH3] and C=O (formaldehyde), H···O (gas phase, molecules kept rigid in the shapes that they have in contact, zero with the same shapes far apart, from a machine-learned potential, ±0.1 kcal/mol)**

{"distance_angstrom": 1.38, "interaction_energy_kcal_per_mol": -2.2}
{"distance_angstrom": 1.58, "interaction_energy_kcal_per_mol": -8.8}
{"distance_angstrom": 1.78, "interaction_energy_kcal_per_mol": -10.2}
{"distance_angstrom": 1.98, "interaction_energy_kcal_per_mol": -9.5}
{"distance_angstrom": 2.18, "interaction_energy_kcal_per_mol": -8.1}
{"distance_angstrom": 2.48, "interaction_energy_kcal_per_mol": -6.0}
{"distance_angstrom": 2.78, "interaction_energy_kcal_per_mol": -4.3}
{"distance_angstrom": 3.28, "interaction_energy_kcal_per_mol": -2.6}
{"distance_angstrom": 3.78, "interaction_energy_kcal_per_mol": -1.6}
{"distance_angstrom": 4.78, "interaction_energy_kcal_per_mol": -0.7}
{"distance_angstrom": 5.78, "interaction_energy_kcal_per_mol": -0.4}
{"distance_angstrom": 7.78, "interaction_energy_kcal_per_mol": -0.1}